Calculated bond dissociation enthalpies (isolated molecules, 298.15 K, ±0.6 kcal/mol)

CS(=O)C1=CC2C=CCC1C2:

bond: radicals formed, bond dissociation enthalpy (kcal/mol)
- C-H: CS(=O)C1=[C]C2C=CCC1C2 + hydrogen atom ([H]), 114.5
- C-H: CS(=O)C1=CC2[C]=CCC1C2 + hydrogen atom ([H]), 110.5
- C-H: CS(=O)C1=CC2C=[C]CC1C2 + hydrogen atom ([H]), 109.4
- C-H: CS(=O)C1=C[C]2C=CCC1C2 + hydrogen atom ([H]), 104.3
- C-H: CS(=O)C1=CC2[CH]C1CC=C2 + hydrogen atom ([H]), 102.7
- C-H: CS(=O)C1=CC2C=CC[C]1C2 + hydrogen atom ([H]), 102.4
- C-H: [CH2]S(=O)C1=CC2C=CCC1C2 + hydrogen atom ([H]), 102.1
- C-H: CS(=O)C1=CC2C=C[CH]C1C2 + hydrogen atom ([H]), 84.2
- C-S: C[S]=O + [C]1=CC2C=CCC1C2, 68.5
- C-S: methyl radical ([CH3]) + O=[S]C1=CC2C=CCC1C2, 50.1

Clc1ccc(C2=CC3C=CCC2C3)cc1:

- C-C: Clc1cc[c]cc1 + [C]1=CC2C=CCC1C2, 122.0
- C-H: Clc1[c]cc(C2=CC3C=CCC2C3)cc1 + hydrogen atom ([H]), 114.2
- C-H: Clc1ccc(C2=[C]C3C=CCC2C3)cc1 + hydrogen atom ([H]), 113.3
- C-H: Clc1c[c]c(C2=CC3C=CCC2C3)cc1 + hydrogen atom ([H]), 112.5
- C-H: Clc1ccc(C2=CC3[C]=CCC2C3)cc1 + hydrogen atom ([H]), 110.2
- C-H: Clc1ccc(C2=CC3C=[C]CC2C3)cc1 + hydrogen atom ([H]), 109.1
- C-H: Clc1ccc(C2=C[C]3C=CCC2C3)cc1 + hydrogen atom ([H]), 103.4
- C-H: Clc1ccc(C2=CC3[CH]C2CC=C3)cc1 + hydrogen atom ([H]), 102.9
- C-H: Clc1ccc(C2=CC3C=CC[C]2C3)cc1 + hydrogen atom ([H]), 101.9
- C-Cl: chlorine atom ([Cl]) + [c]1ccc(C2=CC3C=CCC2C3)cc1, 97.4
- C-H: Clc1ccc(C2=CC3C=C[CH]C2C3)cc1 + hydrogen atom ([H]), 83.9

Nc1ccc(C2=CC3C=CCC2C3)cc1:

- C-C: Nc1cc[c]cc1 + [C]1=CC2C=CCC1C2, 122.1
- C-H: Nc1ccc(C2=[C]C3C=CCC2C3)cc1 + hydrogen atom ([H]), 113.3
- C-H: Nc1[c]cc(C2=CC3C=CCC2C3)cc1 + hydrogen atom ([H]), 112.9
- C-H: Nc1c[c]c(C2=CC3C=CCC2C3)cc1 + hydrogen atom ([H]), 111.9
- C-H: Nc1ccc(C2=CC3[C]=CCC2C3)cc1 + hydrogen atom ([H]), 109.9
- C-H: Nc1ccc(C2=CC3C=[C]CC2C3)cc1 + hydrogen atom ([H]), 108.9
- C-N: amino radical ([NH2]) + [c]1ccc(C2=CC3C=CCC2C3)cc1, 104.3
- C-H: Nc1ccc(C2=C[C]3C=CCC2C3)cc1 + hydrogen atom ([H]), 103.2
- C-H: Nc1ccc(C2=CC3[CH]C2CC=C3)cc1 + hydrogen atom ([H]), 102.8
- C-H: Nc1ccc(C2=CC3C=CC[C]2C3)cc1 + hydrogen atom ([H]), 101.6
- N-H: [NH]c1ccc(C2=CC3C=CCC2C3)cc1 + hydrogen atom ([H]), 87.9
- C-H: Nc1ccc(C2=CC3C=C[CH]C2C3)cc1 + hydrogen atom ([H]), 83.9

O=C(O)C1=CC2C=CCC1C2:

- C-H: O=C(O)C1=[C]C2C=CCC1C2 + hydrogen atom ([H]), 114.8
- C-H: O=C(O)C1=CC2[C]=CCC1C2 + hydrogen atom ([H]), 110.3
- C-C: O=[C]O + [C]1=CC2C=CCC1C2, 109.9
- O-H: [O]C(=O)C1=CC2C=CCC1C2 + hydrogen atom ([H]), 109.5
- C-H: O=C(O)C1=CC2C=[C]CC1C2 + hydrogen atom ([H]), 109.2
- C-O: O=[C]C1=CC2C=CCC1C2 + hydroxyl radical ([OH]), 108.7
- C-H: O=C(O)C1=C[C]2C=CCC1C2 + hydrogen atom ([H]), 104.2
- C-H: O=C(O)C1=CC2C=CC[C]1C2 + hydrogen atom ([H]), 104.2
- C-H: O=C(O)C1=CC2[CH]C1CC=C2 + hydrogen atom ([H]), 102.9
- C-H: O=C(O)C1=CC2C=C[CH]C1C2 + hydrogen atom ([H]), 84.4